Tautomeric equilibria (calculated, gas phase, 298.15 K, ±2 kJ/mol):

{"tautomer_a": "COc1cccc(C(O)=CC(N)=O)c1", "tautomer_b": "COc1cccc(C(=O)CC(N)=O)c1", "delta_h_a_to_b_kj_per_mol": 0.0, "delta_g_a_to_b_kj_per_mol": -0.8}
{"tautomer_a": "COc1cccc(C(O)=CC(=N)O)c1", "tautomer_b": "COc1cccc(C(=O)CC(N)=O)c1", "delta_h_a_to_b_kj_per_mol": -72.0, "delta_g_a_to_b_kj_per_mol": -74.7}
{"tautomer_a": "COc1cccc(C(=O)CC(=N)O)c1", "tautomer_b": "COc1cccc(C(=O)CC(N)=O)c1", "delta_h_a_to_b_kj_per_mol": -55.6, "delta_g_a_to_b_kj_per_mol": -56.5}
{"tautomer_a": "COc1cccc(C(=O)C=C(N)O)c1", "tautomer_b": "COc1cccc(C(=O)CC(N)=O)c1", "delta_h_a_to_b_kj_per_mol": -18.3, "delta_g_a_to_b_kj_per_mol": -20.6}
{"tautomer_a": "CC(O)=NC1=CC=CCC1=O", "tautomer_b": "CC(=O)Nc1ccccc1O", "delta_h_a_to_b_kj_per_mol": -121.0, "delta_g_a_to_b_kj_per_mol": -118.9}
{"tautomer_a": "CC(=O)NC1=CC=CCC1=O", "tautomer_b": "CC(=O)Nc1ccccc1O", "delta_h_a_to_b_kj_per_mol": -65.4, "delta_g_a_to_b_kj_per_mol": -60.0}
{"tautomer_a": "C=C(O)Nc1ccccc1O", "tautomer_b": "CC(=O)Nc1ccccc1O", "delta_h_a_to_b_kj_per_mol": -107.2, "delta_g_a_to_b_kj_per_mol": -107.1}
{"tautomer_a": "C=C(O)NC1=CC=CCC1=O", "tautomer_b": "CC(=O)Nc1ccccc1O", "delta_h_a_to_b_kj_per_mol": -171.2, "delta_g_a_to_b_kj_per_mol": -167.9}
{"tautomer_a": "OCCc1cnn[nH]1", "tautomer_b": "OCCc1c[nH]nn1", "delta_h_a_to_b_kj_per_mol": -0.9, "delta_g_a_to_b_kj_per_mol": 0.5}
{"tautomer_a": "OCCc1cn[nH]n1", "tautomer_b": "OCCc1c[nH]nn1", "delta_h_a_to_b_kj_per_mol": 11.6, "delta_g_a_to_b_kj_per_mol": 11.8}
{"tautomer_a": "N#CCNS(=O)(=O)C=C(O)O", "tautomer_b": "N#CCNS(=O)(=O)CC(=O)O", "delta_h_a_to_b_kj_per_mol": -67.8, "delta_g_a_to_b_kj_per_mol": -69.3}
{"tautomer_a": "CC#Cc1cccc(C=C(N)O)c1", "tautomer_b": "CC#Cc1cccc(CC(N)=O)c1", "delta_h_a_to_b_kj_per_mol": -84.3, "delta_g_a_to_b_kj_per_mol": -85.9}
{"tautomer_a": "CC#Cc1cccc(CC(=N)O)c1", "tautomer_b": "CC#Cc1cccc(CC(N)=O)c1", "delta_h_a_to_b_kj_per_mol": -46.6, "delta_g_a_to_b_kj_per_mol": -48.6}
{"tautomer_a": "CC(C)(C)c1ccc(=NO)[nH]c1", "tautomer_b": "CC(C)(C)c1ccc(NO)nc1", "delta_h_a_to_b_kj_per_mol": -13.1, "delta_g_a_to_b_kj_per_mol": -13.2}
{"tautomer_a": "CC(O)=CC(C)C", "tautomer_b": "C=C(O)CC(C)C", "delta_h_a_to_b_kj_per_mol": 2.1, "delta_g_a_to_b_kj_per_mol": 3.4}
{"tautomer_a": "CC(=O)CC(C)C", "tautomer_b": "C=C(O)CC(C)C", "delta_h_a_to_b_kj_per_mol": 48.2, "delta_g_a_to_b_kj_per_mol": 50.9}
{"tautomer_a": "OC(O)=C1CCCC1O", "tautomer_b": "O=C(O)C1CCCC1O", "delta_h_a_to_b_kj_per_mol": -91.4, "delta_g_a_to_b_kj_per_mol": -92.4}
{"tautomer_a": "C=c1ccc(=CN=C(C)O)cc1", "tautomer_b": "CC(=O)N=Cc1ccc(C)cc1", "delta_h_a_to_b_kj_per_mol": -98.8, "delta_g_a_to_b_kj_per_mol": -103.1}
{"tautomer_a": "C=C(O)N=Cc1ccc(C)cc1", "tautomer_b": "CC(=O)N=Cc1ccc(C)cc1", "delta_h_a_to_b_kj_per_mol": -61.9, "delta_g_a_to_b_kj_per_mol": -65.1}
{"tautomer_a": "C=C(O)NC=c1ccc(=C)cc1", "tautomer_b": "CC(=O)N=Cc1ccc(C)cc1", "delta_h_a_to_b_kj_per_mol": -154.7, "delta_g_a_to_b_kj_per_mol": -159.3}
{"tautomer_a": "C=c1ccc(=CNC(C)=O)cc1", "tautomer_b": "CC(=O)N=Cc1ccc(C)cc1", "delta_h_a_to_b_kj_per_mol": -55.7, "delta_g_a_to_b_kj_per_mol": -58.4}
{"tautomer_a": "C#CC1CC(=C(O)O)OC1=O", "tautomer_b": "C#CC1CC(C(=O)O)OC1=O", "delta_h_a_to_b_kj_per_mol": -99.3, "delta_g_a_to_b_kj_per_mol": -94.5}
{"tautomer_a": "C#CC1=C(O)OC(=C(O)O)C1", "tautomer_b": "C#CC1CC(C(=O)O)OC1=O", "delta_h_a_to_b_kj_per_mol": -165.1, "delta_g_a_to_b_kj_per_mol": -159.2}
{"tautomer_a": "C#CC1=C(O)OC(C(=O)O)C1", "tautomer_b": "C#CC1CC(C(=O)O)OC1=O", "delta_h_a_to_b_kj_per_mol": -66.3, "delta_g_a_to_b_kj_per_mol": -66.5}
{"tautomer_a": "C=C(O)OCCCCC#N", "tautomer_b": "CC(=O)OCCCCC#N", "delta_h_a_to_b_kj_per_mol": -109.5, "delta_g_a_to_b_kj_per_mol": -108.8}
{"tautomer_a": "SC(=NC1CCC1)NCl", "tautomer_b": "S=C(NCl)NC1CCC1", "delta_h_a_to_b_kj_per_mol": -60.2, "delta_g_a_to_b_kj_per_mol": -58.1}
{"tautomer_a": "SC(=NCl)NC1CCC1", "tautomer_b": "S=C(NCl)NC1CCC1", "delta_h_a_to_b_kj_per_mol": -22.2, "delta_g_a_to_b_kj_per_mol": -21.4}